Calculated conformers of C=C[C@@H](CN)N/C=C/c1ccc(C)cc1 (isolated molecules, atoms numbered as in the SMILES, hydrogens last, ±0.4 kJ/mol)

conformer,shape,relative energy (kJ/mol)
1,C1-C2-C3-C4 117°; C2-C3-C4-N5 177°; C3-C4-N5-H22 74°; C2-C3-N6-C7 68°; C3-N6-C7-C8 146°; hydrogen bond N6-H···N5 2.28 Å,0.0
2,C1-C2-C3-C4 27°; C2-C3-C4-N5 66°; C3-C4-N5-H22 -73°; C2-C3-N6-C7 68°; C3-N6-C7-C8 11°,1.9
3,C1-C2-C3-C4 -126°; C2-C3-C4-N5 66°; C3-C4-N5-H22 -72°; C2-C3-N6-C7 157°; C3-N6-C7-C8 140°,3.0
4,C1-C2-C3-C4 114°; C2-C3-C4-N5 63°; C3-C4-N5-H22 -81°; C2-C3-N6-C7 61°; C3-N6-C7-C8 -149°,4.3
5,C1-C2-C3-C4 111°; C2-C3-C4-N5 -175°; C3-C4-N5-H22 -48°; C2-C3-N6-C7 70°; C3-N6-C7-C8 11°,5.5